Calculated bonds broken and formed (gas phase, 298.15 K, bond dissociation enthalpies in kcal/mol, ±0.6 kcal/mol)

Cc1ccc(CPc2ccccc2)cc1 + hydrogen fluoride, F -> Cc1ccc(CPF)cc1 + benzene, c1ccccc1
Broken: P-C in Cc1ccc(CPc2ccccc2)cc1 86.4, F-H in hydrogen fluoride, F 136.3
Formed: P-F in Cc1ccc(CPF)cc1 117.1, C-H in benzene, c1ccccc1 112.6
ΔH = 222.7 - 229.7 = -7.0 kcal/mol